Conformers, calculated (isolated molecules, atoms numbered as in the SMILES, hydrogens last, ±0.004 eV)

CP(C)c1nnccc1OC(F)(F)F

conformer	shape	relative energy (eV)
1	C1-P2-C4-N5 115°; C8-C9-O10-C11 2°; C9-O10-C11-F12 -61°	0.000
2	C1-P2-C4-N5 -11°; C8-C9-O10-C11 -65°; C9-O10-C11-F12 -51°	0.030
3	C1-P2-C4-N5 40°; C8-C9-O10-C11 83°; C9-O10-C11-F12 175°	0.076

COC(=O)c1cccc(/C=C/CCO)c1

conformer	shape	relative energy (eV)
1	C1-O2-C3-O4 0°; O2-C3-C5-C6 2°; C8-C9-C10-C11 -169°; C10-C11-C12-C13 -107°; C11-C12-C13-O14 64°	0.000
2	C1-O2-C3-O4 0°; O2-C3-C5-C6 -2°; C8-C9-C10-C11 169°; C10-C11-C12-C13 -107°; C11-C12-C13-O14 64°	0.001
3	C1-O2-C3-O4 0°; O2-C3-C5-C6 2°; C8-C9-C10-C11 14°; C10-C11-C12-C13 108°; C11-C12-C13-O14 -64°	0.010
4	C1-O2-C3-O4 1°; O2-C3-C5-C6 0°; C8-C9-C10-C11 8°; C10-C11-C12-C13 120°; C11-C12-C13-O14 62°	0.049
5	C1-O2-C3-O4 0°; O2-C3-C5-C6 180°; C8-C9-C10-C11 -12°; C10-C11-C12-C13 -121°; C11-C12-C13-O14 -62°	0.053

COC(=O)c1cccc(/C=C\CCO)c1

conformer	shape	relative energy (eV)
1	C1-O2-C3-O4 0°; O2-C3-C5-C6 180°; C8-C9-C10-C11 -139°; C10-C11-C12-C13 121°; C11-C12-C13-O14 -65°	0.000
2	C1-O2-C3-O4 0°; O2-C3-C5-C6 180°; C8-C9-C10-C11 45°; C10-C11-C12-C13 117°; C11-C12-C13-O14 -66°	0.006
3	C1-O2-C3-O4 0°; O2-C3-C5-C6 1°; C8-C9-C10-C11 -140°; C10-C11-C12-C13 -111°; C11-C12-C13-O14 -62°	0.013
4	C1-O2-C3-O4 0°; O2-C3-C5-C6 -1°; C8-C9-C10-C11 147°; C10-C11-C12-C13 -145°; C11-C12-C13-O14 -62°	0.015
5	C1-O2-C3-O4 0°; O2-C3-C5-C6 5°; C8-C9-C10-C11 -141°; C10-C11-C12-C13 -109°; C11-C12-C13-O14 -174°	0.022

CC(C)CC(=S)OCC(=O)O

conformer	shape	relative energy (eV)
1	C1-C2-C4-C5 -175°; C2-C4-C5-S6 -110°; C4-C5-O7-C8 -175°; C5-O7-C8-C9 76°; O7-C8-C9-O10 10°	0.000
2	C1-C2-C4-C5 61°; C2-C4-C5-S6 -117°; C4-C5-O7-C8 178°; C5-O7-C8-C9 -76°; O7-C8-C9-O10 -11°	0.032
3	C1-C2-C4-C5 177°; C2-C4-C5-S6 -71°; C4-C5-O7-C8 180°; C5-O7-C8-C9 -76°; O7-C8-C9-O10 -11°	0.032
4	C1-C2-C4-C5 -58°; C2-C4-C5-S6 99°; C4-C5-O7-C8 176°; C5-O7-C8-C9 -75°; O7-C8-C9-O10 -10°	0.038
5	C1-C2-C4-C5 59°; C2-C4-C5-S6 72°; C4-C5-O7-C8 177°; C5-O7-C8-C9 73°; O7-C8-C9-O10 -166°	0.061

COCc1nnoc1O[C@H]1SCCC[C@H]1C(F)(F)F

conformer	shape	relative energy (eV)
1	C1-O2-C3-C4 67°; O2-C3-C4-N5 -121°; O7-C8-O9-C10 -171°; C8-O9-C10-S11 73°; C14-C15-C16-F17 -68°; O9 on C10 axial; C16 on C15 equatorial	0.000
2	C1-O2-C3-C4 68°; O2-C3-C4-N5 84°; O7-C8-O9-C10 17°; C8-O9-C10-S11 74°; C14-C15-C16-F17 -69°; O9 on C10 axial; C16 on C15 equatorial	0.054
3	C1-O2-C3-C4 67°; O2-C3-C4-N5 83°; O7-C8-O9-C10 21°; C8-O9-C10-S11 71°; C14-C15-C16-F17 51°; O9 on C10 axial; C16 on C15 equatorial	0.055
4	C1-O2-C3-C4 -67°; O2-C3-C4-N5 99°; O7-C8-O9-C10 24°; C8-O9-C10-S11 72°; C14-C15-C16-F17 -68°; O9 on C10 axial; C16 on C15 equatorial	0.069
5	C1-O2-C3-C4 -179°; O2-C3-C4-N5 -114°; O7-C8-O9-C10 -175°; C8-O9-C10-S11 75°; C14-C15-C16-F17 -59°	0.196

COCc1nnoc1O[C@H]1SCCC[C@@H]1C(F)(F)F

conformer	shape	relative energy (eV)
1	C1-O2-C3-C4 67°; O2-C3-C4-N5 -107°; O7-C8-O9-C10 45°; C8-O9-C10-S11 58°; C14-C15-C16-F17 61°; O9 on C10 axial; C16 on C15 axial	0.000
2	C1-O2-C3-C4 69°; O2-C3-C4-N5 -118°; O7-C8-O9-C10 -169°; C8-O9-C10-S11 70°; C14-C15-C16-F17 179°; O9 on C10 axial; C16 on C15 axial	0.015
3	C1-O2-C3-C4 -179°; O2-C3-C4-N5 -108°; O7-C8-O9-C10 40°; C8-O9-C10-S11 57°; C14-C15-C16-F17 62°; O9 on C10 axial; C16 on C15 axial	0.049
4	C1-O2-C3-C4 65°; O2-C3-C4-N5 -113°; O7-C8-O9-C10 174°; C8-O9-C10-S11 89°; C14-C15-C16-F17 -73°; O9 on C10 equatorial; C16 on C15 equatorial	0.064
5	C1-O2-C3-C4 -178°; O2-C3-C4-N5 88°; O7-C8-O9-C10 28°; C8-O9-C10-S11 65°; C14-C15-C16-F17 179°; O9 on C10 axial; C16 on C15 axial	0.093